# Computed geometry (isolated molecules, Å, at the energy minimum)

26
C10H12N2O2
H 1.2468 1.8683 -3.6725
O -3.0329 -0.8257 -0.2434
C -0.3658 -0.8558 1.1874
H 4.2405 1.2767 0.7378
C 2.9593 1.1966 -0.8323
C 0.7215 0.3088 -0.7187
C -2.9607 -1.1912 0.9133
H -1.1895 -0.4754 -0.5970
H -0.5155 0.6426 -2.4481
H -5.0785 -1.1681 1.1811
N -0.3235 -0.3831 -0.0811
H -1.7330 -1.5276 2.6500
C 2.6977 1.6897 -2.1104
H 2.1610 0.1203 0.8556
O 0.5311 -0.7774 2.0079
H -1.5001 -2.6432 1.3259
C 0.4565 0.7987 -2.0004
H -4.2030 -2.2812 2.2722
C -4.1833 -1.3102 1.7774
C 1.4487 1.4854 -2.6820
H 4.7463 2.1301 -0.5986
H -4.1353 -0.5526 2.5607
C -1.6524 -1.5860 1.5671
N 4.2274 1.3349 -0.2667
H 3.4685 2.2215 -2.6519
C 1.9681 0.5036 -0.1330

Structure: CC(=O)CC(=O)Nc1cccc(N)c1

25
C12H11FS
H -0.1996 1.6580 3.2037
C -0.2239 0.3519 0.6439
H 0.6250 3.2459 -1.7900
H -0.9436 3.1235 2.5648
C 0.2387 0.0450 -0.6633
H -0.1990 -4.5315 0.4594
H 1.8679 -1.1885 -2.6359
S 0.2652 -4.0133 -0.6804
H -0.6064 -2.8217 1.7981
C -0.8733 2.0478 2.4401
H -1.8590 1.6175 2.6183
H 0.8981 0.9125 -2.5398
F -0.1931 3.9780 0.5058
C -0.3810 1.7053 1.0653
C 0.3973 2.4168 -1.1365
H -0.8773 -0.5154 2.5189
C -0.0642 2.6812 0.1602
C 0.3888 -1.3132 -1.0809
H 0.9321 -2.6751 -2.6634
C -0.3747 -2.0169 1.1138
C 0.8744 -1.6070 -2.4720
H 0.2058 -1.1752 -3.2175
C 0.5448 1.1169 -1.5405
C -0.5251 -0.7206 1.5188
C 0.0819 -2.3220 -0.1910

Structure: Cc1c(F)ccc2c(C)c(S)ccc12

22
C9H3F4N3O2S
N -1.8189 -1.7449 -0.1642
C 1.2226 2.3615 -0.8852
F 0.6662 5.0294 -0.6673
C -0.2536 -3.4609 0.8569
O 1.5818 -2.1474 0.7378
H 0.4579 2.1769 -1.6349
S 1.9379 0.8128 -0.3653
H 2.0407 2.9563 -1.2863
F -0.4997 4.6190 1.1004
C 1.0806 -3.3516 1.1060
O 0.6558 3.0059 0.2578
F -2.8496 -0.0003 -1.0836
C 0.5274 -1.4532 0.2300
H 1.7812 -4.0447 1.5355
C -1.7284 -0.5219 -0.6299
C -0.6384 -2.2014 0.2725
N -1.7301 -5.5158 1.3454
C -1.0691 -4.5917 1.1249
C -0.0650 4.1057 -0.0314
N -0.6782 0.2911 -0.7220
C 0.4903 -0.1647 -0.2851
F -1.1116 3.8401 -0.8121

Structure: N#Cc1coc2c(SCOC(F)(F)F)nc(F)nc12

49
C17H25BrN2O3S
H -1.0915 -0.4681 6.2058
C 1.6673 0.1794 -4.6891
C 1.3132 -1.5941 -2.3998
H -0.4166 -1.3284 -3.6435
H -0.3470 0.7048 7.3311
Br 2.7564 2.3347 -3.2142
C -1.3148 1.2310 3.7944
C -3.9031 -1.1956 -0.0603
H -0.8807 0.1196 -0.6715
H 0.7310 -1.9639 -1.5538
C 1.6630 -0.1165 -2.1691
C 1.5747 -0.0393 0.3820
H 0.5260 0.2234 5.8488
H 2.2834 -1.8650 -4.9753
O -2.4177 -1.0481 -1.9209
C 2.4161 0.4043 -3.3873
C -0.3551 1.0388 1.6038
H -3.6808 -1.8244 0.7980
H 2.1940 -0.2208 1.2619
N -2.5598 0.1423 2.0754
H 3.2234 -0.7153 -0.8327
H 0.7362 0.7505 -4.6568
H 0.7275 0.4554 -2.1219
C 0.7640 1.2432 0.6238
H 2.9595 1.0184 -0.8643
C -0.2625 1.4726 2.9098
H 2.2565 0.5673 -5.5193
H -3.2821 0.4002 3.9914
H -4.4263 -0.3240 0.3241
C -2.4407 0.5729 3.3339
C 1.3506 -1.3010 -4.8801
H 0.3506 -2.8948 -3.8174
O -2.5515 1.8833 5.9704
C -0.4499 0.4042 6.2906
H 0.3712 1.6276 -0.3218
S -1.2169 1.7650 5.4639
H 0.9025 -0.8974 0.3083
C 2.4480 0.0544 -0.8662
C 0.5524 -1.8298 -3.6972
C -2.6419 -0.7880 -0.7551
H 2.2467 -2.1677 -2.4141
C -1.5491 0.3626 1.2420
H 0.6099 2.0165 3.2487
H 1.4293 2.0205 0.9999
H -4.5122 -1.7273 -0.7835
N -1.6599 -0.0815 -0.0659
H 0.8008 -1.4369 -5.8118
O -0.3070 2.8709 5.5155
H 3.4131 -0.0359 -3.4303

Structure: CC(=O)Nc1ncc(S(C)(=O)=O)cc1CCC[C@@H]1CCCC[C@H]1Br

26
C10H12BrNO2
H -0.9454 1.3313 0.4888
C -0.2388 -0.5406 -2.3976
O -1.1888 1.2039 -3.6450
N 1.0252 -2.1017 3.5589
H -1.9539 -0.0752 -1.2755
C -0.3403 0.6316 -0.0962
H 1.9084 1.0751 4.2075
H 0.6620 1.0484 -0.2193
C -0.9210 -0.1910 -3.7043
C -1.1492 1.6433 -2.2884
H 0.8297 1.4456 2.0024
H -0.2913 -1.5884 -2.1266
C 0.8774 0.4541 2.4255
C 0.3501 -0.6491 1.7707
C 1.4820 0.2450 3.6633
H 1.9970 -1.2214 5.1476
H -0.3152 -0.3962 -4.5822
H -2.0710 2.1758 -2.0568
H -0.3035 2.3240 -2.1607
H 0.0430 -2.7673 1.8699
C 0.4511 -1.9041 2.3803
C -0.9759 0.3874 -1.4387
C 1.5337 -1.0341 4.1889
Br 1.6667 -0.1210 -2.5021
O -0.2721 -0.6226 0.5630
H -1.8596 -0.7529 -3.7735

Structure: Br[C@@H]1COC[C@@H]1COc1cccnc1